Geometry and vibrations of O=C(O)[C@H](Br)Cc1ccncc1, C8H8BrNO2, calculated (isolated molecules, Å, at the energy minimum)

20
C8H8BrNO2
H 0.122 0.671 2.266
O 2.172 -2.236 -0.417
H -2.618 0.222 -2.414
H -0.141 3.398 -1.636
H -0.776 -0.794 1.850
C -0.058 1.852 -0.149
N -1.416 1.863 -2.130
C -1.492 0.009 -0.598
C -0.514 2.431 -1.325
H -1.902 -0.962 -0.356
C 1.074 -1.993 0.313
C -0.553 0.608 0.235
H 1.991 -3.032 -0.935
O 0.074 -2.656 0.261
Br 2.040 -1.451 2.861
C -1.887 0.672 -1.755
C -0.052 -0.068 1.485
H 0.669 2.372 0.463
H 2.008 -0.122 0.780
C 1.258 -0.784 1.203

Frequencies (harmonic, cm-1): 32, 46, 70, 83, 152, 175, 230, 255, 356, 385, 454, 524, 550, 586, 622, 676, 678, 757, 802, 811, 838, 870, 890, 982, 989, 1006, 1009, 1085, 1093, 1108, 1152, 1181, 1224, 1236, 1246, 1274, 1313, 1352, 1373, 1429, 1447, 1486, 1531, 1611, 1647, 1818, 3073, 3126, 3141, 3170, 3176, 3186, 3205, 3767
Zero-point energy: 94.7 kcal/mol
Entropy at 298.15 K (vibrations below 60 cm^-1 counted as 60): 449.3 J/(mol K)
Rotational constants (GHz): 1.431, 0.353, 0.317